Computed conformers (isolated molecules, atoms numbered as in the SMILES, hydrogens last, from a machine-learned potential, ±0.004 eV)

N[C@H](CCO)CC1CC1

{"conformer": "1", "shape": "H10-N1-C2-C3 -171°; N1-C2-C3-C4 60°; C2-C3-C4-O5 -69°; C3-C4-O5-H17 48°; N1-C2-C6-C7 -60°; hydrogen bond O5-H···N1 1.98 Å", "relative_energy_ev": 0.000}
{"conformer": "2", "shape": "H10-N1-C2-C3 -175°; N1-C2-C3-C4 62°; C2-C3-C4-O5 -69°; C3-C4-O5-H17 47°; N1-C2-C6-C7 -172°; hydrogen bond O5-H···N1 1.99 Å", "relative_energy_ev": 0.016}

N[C@H](CCO)Cc1ccccc1

{"conformer": "1", "shape": "H13-N1-C2-C3 -175°; N1-C2-C3-C4 62°; C2-C3-C4-O5 -69°; C3-C4-O5-H20 47°; N1-C2-C6-C7 -172°; hydrogen bond O5-H···N1 2.00 Å", "relative_energy_ev": 0.000}
{"conformer": "2", "shape": "H13-N1-C2-C3 -171°; N1-C2-C3-C4 63°; C2-C3-C4-O5 -69°; C3-C4-O5-H20 45°; N1-C2-C6-C7 60°; hydrogen bond O5-H···N1 1.98 Å", "relative_energy_ev": 0.003}
{"conformer": "3", "shape": "H13-N1-C2-C3 -179°; N1-C2-C3-C4 43°; C2-C3-C4-O5 43°; C3-C4-O5-H20 -71°; N1-C2-C6-C7 60°; hydrogen bond O5-H···N1 2.30 Å", "relative_energy_ev": 0.085}
{"conformer": "4", "shape": "H13-N1-C2-C3 -175°; N1-C2-C3-C4 67°; C2-C3-C4-O5 67°; C3-C4-O5-H20 -171°; N1-C2-C6-C7 -58°", "relative_energy_ev": 0.106}
{"conformer": "5", "shape": "H13-N1-C2-C3 -53°; N1-C2-C3-C4 78°; C2-C3-C4-O5 -63°; C3-C4-O5-H20 -179°; N1-C2-C6-C7 -173°; hydrogen bond N1-H···O5 2.15 Å", "relative_energy_ev": 0.118}

N[C@H](CCO)c1ccncc1

{"conformer": "1", "shape": "H12-N1-C2-C3 -62°; N1-C2-C3-C4 -63°; C2-C3-C4-O5 66°; C3-C4-O5-H19 -45°; N1-C2-C6-C7 -155°; hydrogen bond O5-H···N1 2.00 Å", "relative_energy_ev": 0.000}
{"conformer": "2", "shape": "H12-N1-C2-C3 -176°; N1-C2-C3-C4 63°; C2-C3-C4-O5 -69°; C3-C4-O5-H19 47°; N1-C2-C6-C7 -122°; hydrogen bond O5-H···N1 2.00 Å", "relative_energy_ev": 0.008}
{"conformer": "3", "shape": "H12-N1-C2-C3 173°; N1-C2-C3-C4 54°; C2-C3-C4-O5 53°; C3-C4-O5-H19 176°; N1-C2-C6-C7 -145°", "relative_energy_ev": 0.082}
{"conformer": "4", "shape": "H12-N1-C2-C3 -176°; N1-C2-C3-C4 178°; C2-C3-C4-O5 -57°; C3-C4-O5-H19 -70°; N1-C2-C6-C7 -145°", "relative_energy_ev": 0.088}
{"conformer": "5", "shape": "H12-N1-C2-C3 174°; N1-C2-C3-C4 55°; C2-C3-C4-O5 51°; C3-C4-O5-H19 67°; N1-C2-C6-C7 -144°", "relative_energy_ev": 0.093}

N[C@H](CCc1ccccc1)B(O)O

{"conformer": "1", "shape": "H14-N1-C2-C3 46°; N1-C2-C3-C4 169°; C2-C3-C4-C5 -60°; C3-C4-C5-C6 -74°; N1-C2-B11-O12 167°; hydrogen bond O13-H···N1 2.10 Å", "relative_energy_ev": 0.000}
{"conformer": "2", "shape": "H14-N1-C2-C3 -45°; N1-C2-C3-C4 -49°; C2-C3-C4-C5 -57°; C3-C4-C5-C6 -59°; N1-C2-B11-O12 6°; hydrogen bond O12-H···N1 2.27 Å", "relative_energy_ev": 0.046}
{"conformer": "3", "shape": "H14-N1-C2-C3 68°; N1-C2-C3-C4 159°; C2-C3-C4-C5 55°; C3-C4-C5-C6 -116°; N1-C2-B11-O12 -118°", "relative_energy_ev": 0.164}
{"conformer": "4", "shape": "H14-N1-C2-C3 -162°; N1-C2-C3-C4 64°; C2-C3-C4-C5 -176°; C3-C4-C5-C6 -90°; N1-C2-B11-O12 19°", "relative_energy_ev": 0.312}
{"conformer": "5", "shape": "H14-N1-C2-C3 -59°; N1-C2-C3-C4 164°; C2-C3-C4-C5 63°; C3-C4-C5-C6 82°; N1-C2-B11-O12 -86°", "relative_energy_ev": 0.323}

N[C@H](CCc1ccccc1)C1CC1

{"conformer": "1", "shape": "H14-N1-C2-C3 176°; N1-C2-C3-C4 61°; C2-C3-C4-C5 62°; C3-C4-C5-C6 -99°; N1-C2-C11-C12 -79°", "relative_energy_ev": 0.000}
{"conformer": "2", "shape": "H14-N1-C2-C3 -69°; N1-C2-C3-C4 63°; C2-C3-C4-C5 61°; C3-C4-C5-C6 -104°; N1-C2-C11-C12 -84°", "relative_energy_ev": 0.018}
{"conformer": "3", "shape": "H14-N1-C2-C3 -61°; N1-C2-C3-C4 177°; C2-C3-C4-C5 -176°; C3-C4-C5-C6 -84°; N1-C2-C11-C12 -79°", "relative_energy_ev": 0.048}
{"conformer": "4", "shape": "H14-N1-C2-C3 -64°; N1-C2-C3-C4 -65°; C2-C3-C4-C5 172°; C3-C4-C5-C6 -91°; N1-C2-C11-C12 -87°", "relative_energy_ev": 0.052}
{"conformer": "5", "shape": "H14-N1-C2-C3 -64°; N1-C2-C3-C4 81°; C2-C3-C4-C5 -63°; C3-C4-C5-C6 -67°; N1-C2-C11-C12 -83°", "relative_energy_ev": 0.059}

N[C@H](CCc1ccccc1)Cc1ccccc1

{"conformer": "1", "shape": "H18-N1-C2-C3 -178°; N1-C2-C3-C4 65°; C2-C3-C4-C5 61°; C3-C4-C5-C6 73°; N1-C2-C11-C12 -174°", "relative_energy_ev": 0.000}
{"conformer": "2", "shape": "H18-N1-C2-C3 65°; N1-C2-C3-C4 174°; C2-C3-C4-C5 -54°; C3-C4-C5-C6 113°; N1-C2-C11-C12 -62°", "relative_energy_ev": 0.010}
{"conformer": "3", "shape": "H18-N1-C2-C3 -178°; N1-C2-C3-C4 175°; C2-C3-C4-C5 -55°; C3-C4-C5-C6 -67°; N1-C2-C11-C12 -61°", "relative_energy_ev": 0.011}
{"conformer": "4", "shape": "H18-N1-C2-C3 -178°; N1-C2-C3-C4 175°; C2-C3-C4-C5 -173°; C3-C4-C5-C6 -84°; N1-C2-C11-C12 -62°", "relative_energy_ev": 0.024}
{"conformer": "5", "shape": "H18-N1-C2-C3 179°; N1-C2-C3-C4 62°; C2-C3-C4-C5 175°; C3-C4-C5-C6 -93°; N1-C2-C11-C12 -176°", "relative_energy_ev": 0.040}